## Molecules in contact (computed, isolated molecules, best geometry found, against the relaxed molecules far apart, from a machine-learned potential, ±0.004 eV)

| pair | interaction energy (eV) | closest contact |
| --- | --- | --- |
| C=CP(C)C with hydrogen sulfide, S | -0.136 | P···H 2.78 Å |
| O/N=C(/O)CF with fluoromethane, CF | -0.261 | H···F 1.87 Å |
| CB(C)CCN with fluoromethane, CF | -0.176 | H···F 2.39 Å |
| CCCC#CBr with methylamine, CN | -0.199 | Br···N 2.91 Å |
| O=C(O)[C@@H](O)Cl with uracil, O=c1cc[nH]c(=O)[nH]1 | -0.597 | H···O 1.63 Å |
| N[C@@H](O)CBr with methanol, CO | -0.316 | H···O 1.91 Å |